Bond lengths and angles (computed, gas phase, atoms numbered as in the SMILES, hydrogens last)

**NCC(=S)CC=O**

{"bond": "N1-C2", "length_angstrom": 1.457}
{"bond": "C2-C3", "length_angstrom": 1.510}
{"bond": "C3=S4", "length_angstrom": 1.619}
{"bond": "C3-C5", "length_angstrom": 1.500}
{"bond": "C5-C6", "length_angstrom": 1.510}
{"bond": "C6=O7", "length_angstrom": 1.205}
{"bond": "N1-H8", "length_angstrom": 1.012}
{"bond": "N1-H9", "length_angstrom": 1.010}
{"bond": "C2-H10", "length_angstrom": 1.092}
{"bond": "C2-H11", "length_angstrom": 1.094}
{"bond": "C5-H12", "length_angstrom": 1.093}
{"bond": "C5-H13", "length_angstrom": 1.091}
{"bond": "C6-H14", "length_angstrom": 1.103}

{"angle": "N1-C2-C3", "value_degrees": 112.2}
{"angle": "C2-C3-S4", "value_degrees": 121.7}
{"angle": "C2-C3-C5", "value_degrees": 116.5}
{"angle": "S4-C3-C5", "value_degrees": 121.8}
{"angle": "C3-C5-C6", "value_degrees": 112.6}
{"angle": "C5-C6-O7", "value_degrees": 124.9}

**NCC(=S)CCC(=O)O**

{"bond": "N1-C2", "length_angstrom": 1.463}
{"bond": "C2-C3", "length_angstrom": 1.510}
{"bond": "C3=S4", "length_angstrom": 1.624}
{"bond": "C3-C5", "length_angstrom": 1.510}
{"bond": "C5-C6", "length_angstrom": 1.514}
{"bond": "C6-C7", "length_angstrom": 1.504}
{"bond": "C7=O8", "length_angstrom": 1.205}
{"bond": "C7-O9", "length_angstrom": 1.344}
{"bond": "N1-H10", "length_angstrom": 1.013}
{"bond": "N1-H11", "length_angstrom": 1.014}
{"bond": "C2-H12", "length_angstrom": 1.087}
{"bond": "C2-H13", "length_angstrom": 1.092}
{"bond": "C5-H14", "length_angstrom": 1.094}
{"bond": "C5-H15", "length_angstrom": 1.091}
{"bond": "C6-H16", "length_angstrom": 1.088}
{"bond": "C6-H17", "length_angstrom": 1.091}
{"bond": "O9-H18", "length_angstrom": 0.965}

{"angle": "N1-C2-C3", "value_degrees": 110.8}
{"angle": "C2-C3-S4", "value_degrees": 121.8}
{"angle": "C2-C3-C5", "value_degrees": 114.4}
{"angle": "S4-C3-C5", "value_degrees": 123.7}
{"angle": "C3-C5-C6", "value_degrees": 115.3}
{"angle": "C5-C6-C7", "value_degrees": 111.2}
{"angle": "C6-C7-O8", "value_degrees": 125.5}
{"angle": "C6-C7-O9", "value_degrees": 111.8}
{"angle": "O8-C7-O9", "value_degrees": 122.7}

**NCC(=S)CCl**

{"bond": "N1-C2", "length_angstrom": 1.461}
{"bond": "C2-C3", "length_angstrom": 1.509}
{"bond": "C3=S4", "length_angstrom": 1.619}
{"bond": "C3-C5", "length_angstrom": 1.502}
{"bond": "C5-Cl6", "length_angstrom": 1.791}
{"bond": "N1-H7", "length_angstrom": 1.011}
{"bond": "N1-H8", "length_angstrom": 1.009}
{"bond": "C2-H9", "length_angstrom": 1.091}
{"bond": "C2-H10", "length_angstrom": 1.091}
{"bond": "C5-H11", "length_angstrom": 1.086}
{"bond": "C5-H12", "length_angstrom": 1.083}

{"angle": "N1-C2-C3", "value_degrees": 109.5}
{"angle": "C2-C3-S4", "value_degrees": 122.6}
{"angle": "C2-C3-C5", "value_degrees": 116.1}
{"angle": "S4-C3-C5", "value_degrees": 121.2}
{"angle": "C3-C5-Cl6", "value_degrees": 110.0}

**NCC(=S)Cc1ccc(Cl)cc1**

{"bond": "N1-C2", "length_angstrom": 1.442}
{"bond": "C2-C3", "length_angstrom": 1.514}
{"bond": "C3=S4", "length_angstrom": 1.621}
{"bond": "C3-C5", "length_angstrom": 1.510}
{"bond": "C5-C6", "length_angstrom": 1.513}
{"bond": "C6:C7", "length_angstrom": 1.395}
{"bond": "C7:C8", "length_angstrom": 1.388}
{"bond": "C8:C9", "length_angstrom": 1.390}
{"bond": "C9-Cl10", "length_angstrom": 1.731}
{"bond": "C9:C11", "length_angstrom": 1.387}
{"bond": "C11:C12", "length_angstrom": 1.391}
{"bond": "C12:C6", "length_angstrom": 1.392}
{"bond": "N1-H13", "length_angstrom": 1.012}
{"bond": "N1-H14", "length_angstrom": 1.013}
{"bond": "C2-H15", "length_angstrom": 1.094}
{"bond": "C2-H16", "length_angstrom": 1.095}
{"bond": "C5-H17", "length_angstrom": 1.092}
{"bond": "C5-H18", "length_angstrom": 1.088}
{"bond": "C7-H19", "length_angstrom": 1.082}
{"bond": "C8-H20", "length_angstrom": 1.080}
{"bond": "C11-H21", "length_angstrom": 1.080}
{"bond": "C12-H22", "length_angstrom": 1.082}

{"angle": "N1-C2-C3", "value_degrees": 118.6}
{"angle": "C2-C3-S4", "value_degrees": 123.4}
{"angle": "C2-C3-C5", "value_degrees": 114.1}
{"angle": "S4-C3-C5", "value_degrees": 122.4}
{"angle": "C3-C5-C6", "value_degrees": 110.3}
{"angle": "C5-C6-C7", "value_degrees": 119.9}
{"angle": "C5-C6-C12", "value_degrees": 121.2}
{"angle": "C7-C6-C12", "value_degrees": 118.8}
{"angle": "C6-C7-C8", "value_degrees": 120.9}
{"angle": "C7-C8-C9", "value_degrees": 119.2}
{"angle": "C8-C9-Cl10", "value_degrees": 119.4}
{"angle": "C8-C9-C11", "value_degrees": 121.0}
{"angle": "Cl10-C9-C11", "value_degrees": 119.5}
{"angle": "C9-C11-C12", "value_degrees": 119.1}

**NCC(=S)Cc1ccco1**

{"bond": "N1-C2", "length_angstrom": 1.463}
{"bond": "C2-C3", "length_angstrom": 1.510}
{"bond": "C3=S4", "length_angstrom": 1.620}
{"bond": "C3-C5", "length_angstrom": 1.512}
{"bond": "C5-C6", "length_angstrom": 1.486}
{"bond": "C6:C7", "length_angstrom": 1.356}
{"bond": "C7:C8", "length_angstrom": 1.433}
{"bond": "C8:C9", "length_angstrom": 1.354}
{"bond": "C9:O10", "length_angstrom": 1.360}
{"bond": "O10:C6", "length_angstrom": 1.365}
{"bond": "N1-H11", "length_angstrom": 1.012}
{"bond": "N1-H12", "length_angstrom": 1.010}
{"bond": "C2-H13", "length_angstrom": 1.093}
{"bond": "C2-H14", "length_angstrom": 1.091}
{"bond": "C5-H15", "length_angstrom": 1.088}
{"bond": "C5-H16", "length_angstrom": 1.090}
{"bond": "C7-H17", "length_angstrom": 1.075}
{"bond": "C8-H18", "length_angstrom": 1.075}
{"bond": "C9-H19", "length_angstrom": 1.074}

{"angle": "N1-C2-C3", "value_degrees": 109.8}
{"angle": "C2-C3-S4", "value_degrees": 121.9}
{"angle": "C2-C3-C5", "value_degrees": 115.7}
{"angle": "S4-C3-C5", "value_degrees": 122.4}
{"angle": "C3-C5-C6", "value_degrees": 112.0}
{"angle": "C5-C6-C7", "value_degrees": 133.6}
{"angle": "C5-C6-O10", "value_degrees": 116.3}
{"angle": "C7-C6-O10", "value_degrees": 110.1}
{"angle": "C6-C7-C8", "value_degrees": 106.4}
{"angle": "C7-C8-C9", "value_degrees": 106.0}
{"angle": "C8-C9-O10", "value_degrees": 110.6}
{"angle": "C9-O10-C6", "value_degrees": 106.9}

**NCC(=S)Cl**

{"bond": "N1-C2", "length_angstrom": 1.451}
{"bond": "C2-C3", "length_angstrom": 1.514}
{"bond": "C3=S4", "length_angstrom": 1.605}
{"bond": "C3-Cl5", "length_angstrom": 1.749}
{"bond": "N1-H6", "length_angstrom": 1.011}
{"bond": "N1-H7", "length_angstrom": 1.011}
{"bond": "C2-H8", "length_angstrom": 1.087}
{"bond": "C2-H9", "length_angstrom": 1.091}

{"angle": "N1-C2-C3", "value_degrees": 114.7}
{"angle": "C2-C3-S4", "value_degrees": 126.2}
{"angle": "C2-C3-Cl5", "value_degrees": 111.8}
{"angle": "S4-C3-Cl5", "value_degrees": 122.0}